Calculated positions (Å), relaxed positions (Å), forces (eV/Å, ±0.009) and work on the way back, half of force times distance (eV), distorted molecules. Atoms in the order of the SMILES, hydrogens last

**COC(=O)CSCOC(F)(F)F**

Positions:
C1 -2.734 0.607 -2.021
O2 -1.504 1.230 -1.568
C3 -1.269 0.720 -0.588
O4 -1.596 -0.055 0.179
C5 0.210 1.537 -0.117
S6 0.638 1.427 1.664
C7 0.985 -0.212 1.923
O8 2.307 -0.517 1.125
C9 2.377 -1.824 0.746
F10 2.218 -2.566 1.746
F11 1.431 -2.306 -0.158
F12 3.542 -1.897 0.189
H13 -3.401 0.992 -1.437
H14 -2.620 -0.303 -2.165
H15 -3.026 1.247 -2.863
H16 0.925 0.883 -0.753
H17 0.282 2.484 -0.516
H18 0.253 -0.854 1.482
H19 1.139 -0.381 2.896

Relaxed positions:
C1 -2.797 0.692 -2.020
O2 -1.574 1.308 -1.590
C3 -1.078 0.817 -0.448
O4 -1.607 -0.048 0.197
C5 0.246 1.474 -0.130
S6 0.675 1.487 1.615
C7 1.038 -0.240 1.840
O8 2.249 -0.572 1.128
C9 2.337 -1.854 0.750
F10 2.212 -2.701 1.778
F11 1.391 -2.191 -0.138
F12 3.516 -2.045 0.189
H13 -3.567 0.823 -1.266
H14 -2.641 -0.370 -2.191
H15 -3.068 1.194 -2.940
H16 1.028 0.961 -0.691
H17 0.231 2.508 -0.465
H18 0.213 -0.847 1.480
H19 1.196 -0.397 2.905

Forces:
C1 0.934 8.843 -4.095
O2 -5.065 4.212 -12.882
C3 11.981 1.890 12.460
O4 -3.961 -5.355 2.883
C5 -0.094 -4.985 -0.436
S6 -0.716 2.427 -0.863
C7 1.390 -0.713 -5.126
O8 -2.440 -0.210 0.460
C9 -1.120 3.108 -1.812
F10 0.256 -2.855 2.982
F11 0.793 1.207 0.345
F12 1.269 -1.251 -0.779
H13 -4.179 0.670 4.384
H14 0.608 -8.187 -1.212
H15 0.615 -1.011 -0.848
H16 -0.615 1.063 1.285
H17 0.061 2.263 -0.307
H18 -0.445 -0.437 -0.038
H19 0.729 -0.678 3.596

Work:
C1 0.344
O2 0.483
C3 2.108
O4 0.029
C5 0.158
S6 0.081
C7 0.260
O8 0.077
C9 -0.028
F10 0.240
F11 0.057
F12 0.076
H13 0.665
H14 0.284
H15 0.047
H16 0.050
H17 0.018
H18 0.007
H19 0.042

Sum of the work: 4.998 eV. Energy above the relaxed shape: 4.925 eV

**C#CCc1cccc(CC2CCC2)c1**

Positions:
C1 -2.598 3.241 -0.498
C2 -2.937 2.237 0.075
C3 -3.351 1.019 0.766
C4 -2.340 -0.110 0.726
C5 -2.521 -1.199 1.579
C6 -1.637 -2.268 1.544
C7 -0.562 -2.257 0.661
C8 -0.363 -1.177 -0.196
C9 0.837 -1.126 -1.101
C10 2.033 -0.497 -0.408
C11 3.317 -0.226 -1.222
C12 3.497 1.076 -0.411
C13 1.992 1.011 -0.067
C14 -1.263 -0.110 -0.152
H15 -2.340 4.025 -0.939
H16 -4.289 0.671 0.328
H17 -3.571 1.263 1.807
H18 -3.357 -1.209 2.267
H19 -1.786 -3.113 2.203
H20 0.126 -3.093 0.635
H21 0.602 -0.545 -1.996
H22 1.096 -2.136 -1.428
H23 2.278 -1.065 0.493
H24 4.111 -0.970 -1.191
H25 3.070 -0.008 -2.262
H26 4.111 0.907 0.473
H27 3.862 1.956 -0.935
H28 1.672 1.306 0.929
H29 1.399 1.553 -0.805
H30 -1.122 0.736 -0.814

Relaxed positions:
C1 -2.598 3.241 -0.498
C2 -2.937 2.237 0.075
C3 -3.351 1.019 0.766
C4 -2.340 -0.110 0.726
C5 -2.521 -1.199 1.579
C6 -1.637 -2.268 1.544
C7 -0.562 -2.257 0.661
C8 -0.363 -1.177 -0.196
C9 0.837 -1.126 -1.101
C10 2.033 -0.497 -0.408
C11 3.317 -0.226 -1.222
C12 3.497 1.076 -0.411
C13 1.992 1.011 -0.067
C14 -1.263 -0.110 -0.152
H15 -2.305 4.131 -0.998
H16 -4.289 0.671 0.328
H17 -3.571 1.263 1.807
H18 -3.357 -1.209 2.267
H19 -1.786 -3.113 2.203
H20 0.126 -3.093 0.635
H21 0.602 -0.545 -1.996
H22 1.096 -2.136 -1.428
H23 2.278 -1.065 0.493
H24 4.111 -0.970 -1.191
H25 3.070 -0.008 -2.262
H26 4.111 0.907 0.473
H27 3.862 1.956 -0.935
H28 1.672 1.306 0.929
H29 1.399 1.553 -0.805
H30 -1.122 0.736 -0.814

Forces:
C1 -2.039 -6.190 3.481
C2 0.019 0.056 -0.037
C3 0.007 0.018 -0.004
C4 -0.006 -0.021 0.010
C5 -0.011 0.027 -0.018
C6 0.021 -0.036 0.001
C7 -0.012 -0.002 0.008
C8 0.000 -0.009 0.006
C9 -0.024 -0.011 0.003
C10 0.007 0.033 0.004
C11 -0.009 0.026 -0.005
C12 -0.029 -0.019 0.007
C13 0.036 -0.032 -0.015
C14 0.008 0.038 -0.035
H15 2.014 6.115 -3.438
H16 0.002 0.006 0.000
H17 0.002 -0.002 -0.003
H18 -0.009 -0.003 0.012
H19 0.007 0.023 -0.010
H20 0.003 0.001 0.002
H21 0.005 0.002 -0.001
H22 0.003 0.005 0.000
H23 0.003 -0.008 0.008
H24 0.005 -0.006 -0.003
H25 0.002 -0.006 0.003
H26 0.002 0.001 0.002
H27 0.007 0.009 -0.004
H28 -0.004 0.003 0.014
H29 -0.010 0.009 -0.010
H30 0.001 -0.026 0.022

Work:
C1 0.000
C2 0.000
C3 0.000
C4 0.000
C5 0.000
C6 0.000
C7 0.000
C8 0.000
C9 0.000
C10 0.000
C11 0.000
C12 0.000
C13 0.000
C14 0.000
H15 0.461
H16 0.000
H17 0.000
H18 0.000
H19 0.000
H20 0.000
H21 0.000
H22 0.000
H23 0.000
H24 0.000
H25 0.000
H26 0.000
H27 0.000
H28 0.000
H29 0.000
H30 0.000

Sum of the work: 0.461 eV. Energy above the relaxed shape: 0.407 eV

**O=C(CCF)O/N=C\c1ccco1**

Positions:
O1 1.840 1.475 0.551
C2 1.607 0.422 0.953
C3 2.095 -0.734 1.750
C4 3.256 -0.352 2.248
F5 3.871 -1.449 3.187
O6 0.310 0.240 0.171
N7 -0.238 -0.892 0.408
C8 -1.407 -0.976 -0.293
C9 -1.845 -0.089 -1.187
C10 -1.640 1.145 -1.573
C11 -2.734 1.526 -2.516
C12 -3.508 0.234 -2.594
O13 -3.133 -0.394 -1.744
H14 1.374 -1.053 2.348
H15 2.161 -1.615 1.137
H16 4.165 -0.049 1.782
H17 3.235 0.541 3.087
H18 -1.903 -1.930 -0.177
H19 -0.674 1.571 -1.411
H20 -2.859 2.477 -3.030
H21 -4.387 0.161 -3.097

Relaxed positions:
O1 2.126 1.462 0.711
C2 1.567 0.410 0.842
C3 2.050 -0.713 1.712
C4 3.338 -0.318 2.395
F5 3.752 -1.378 3.189
O6 0.405 0.232 0.141
N7 -0.191 -1.029 0.349
C8 -1.278 -1.115 -0.327
C9 -1.895 -0.147 -1.196
C10 -1.618 1.122 -1.624
C11 -2.679 1.485 -2.502
C12 -3.518 0.417 -2.544
O13 -3.064 -0.585 -1.760
H14 1.282 -0.961 2.444
H15 2.189 -1.608 1.107
H16 4.125 -0.107 1.675
H17 3.203 0.552 3.034
H18 -1.787 -2.063 -0.213
H19 -0.765 1.708 -1.341
H20 -2.801 2.412 -3.030
H21 -4.439 0.226 -3.063

Forces:
O1 4.819 3.868 1.397
C2 -5.099 -1.186 -3.581
C3 -3.056 -0.583 -5.783
C4 8.888 2.853 9.749
F5 -1.477 1.494 -1.889
O6 2.547 0.722 1.345
N7 -5.323 -3.586 -1.224
C8 4.035 -3.652 4.037
C9 -4.199 0.615 -1.511
C10 -0.478 3.390 -3.327
C11 0.687 -2.268 0.167
C12 -0.692 15.664 -8.646
O13 5.377 -13.747 11.839
H14 -3.053 -0.705 3.304
H15 0.207 -0.164 -1.085
H16 -0.048 -0.275 -1.680
H17 -0.665 -1.997 -2.015
H18 -0.123 0.136 0.035
H19 -0.082 0.912 0.166
H20 0.145 -0.537 -0.030
H21 -2.411 -0.956 -1.265

Work:
O1 0.776
C2 0.308
C3 0.173
C4 1.129
F5 0.139
O6 0.098
N7 0.157
C8 0.445
C9 0.094
C10 0.041
C11 0.067
C12 1.221
O13 1.404
H14 0.267
H15 0.019
H16 0.099
H17 0.053
H18 -0.017
H19 0.072
H20 0.022
H21 0.010

Sum of the work: 6.574 eV. Energy above the relaxed shape: 6.571 eV

**COc1ccc([C@H]2C=C2F)cc1**

Positions:
C1 -0.628 -3.775 0.230
O2 -1.021 -2.739 0.674
C3 -0.503 -1.408 0.466
C4 -0.981 -0.335 1.086
C5 -0.572 0.850 0.736
C6 0.419 1.194 -0.318
C7 0.952 2.464 -0.672
C8 0.000 3.705 -0.583
C9 0.832 3.621 0.439
F10 1.429 4.104 1.273
C11 0.928 0.003 -1.084
C12 0.472 -1.253 -0.627
H13 -1.249 -4.563 0.576
H14 0.363 -4.040 0.154
H15 -0.850 -3.715 -0.845
H16 -1.762 -0.305 1.890
H17 -0.964 1.877 1.407
H18 1.666 2.264 -1.404
H19 -0.966 4.236 -0.968
H20 1.613 0.007 -1.604
H21 0.791 -2.141 -1.080

Relaxed positions:
C1 -0.651 -3.784 0.147
O2 -1.082 -2.628 0.837
C3 -0.556 -1.441 0.433
C4 -0.985 -0.315 1.141
C5 -0.508 0.938 0.810
C6 0.406 1.108 -0.236
C7 0.925 2.454 -0.619
C8 -0.006 3.707 -0.580
C9 0.918 3.594 0.304
F10 1.488 4.078 1.386
C11 0.826 -0.019 -0.926
C12 0.355 -1.293 -0.606
H13 -1.162 -4.620 0.613
H14 0.428 -3.920 0.239
H15 -0.921 -3.737 -0.910
H16 -1.690 -0.452 1.950
H17 -0.849 1.800 1.369
H18 1.680 2.417 -1.401
H19 -0.856 4.168 -1.042
H20 1.536 0.088 -1.737
H21 0.704 -2.145 -1.169

Forces:
C1 1.288 -8.449 -7.526
O2 -3.667 14.263 7.673
C3 2.398 -4.765 -4.396
C4 -3.564 -1.382 3.474
C5 2.727 9.071 -1.310
C6 -1.411 -5.855 0.532
C7 -2.232 2.413 2.762
C8 -0.964 0.947 0.673
C9 -6.546 -6.444 -13.564
F10 6.772 5.651 10.565
C11 -13.535 0.582 12.831
C12 -1.901 1.251 1.940
H13 -0.140 -1.163 0.581
H14 2.903 -0.509 1.050
H15 -0.079 -1.035 -1.091
H16 0.879 -0.861 -0.822
H17 1.031 -3.202 -2.083
H18 1.495 1.108 -1.354
H19 2.110 -1.247 0.489
H20 11.868 0.685 -9.763
H21 0.570 -1.061 -0.662

Work:
C1 0.336
O2 1.529
C3 0.088
C4 0.089
C5 0.438
C6 0.283
C7 0.091
C8 0.005
C9 0.721
F10 0.723
C11 1.698
C12 0.107
H13 0.038
H14 0.108
H15 0.050
H16 0.070
H17 0.222
H18 0.093
H19 0.140
H20 0.220
H21 0.007

Sum of the work: 7.055 eV. Energy above the relaxed shape: 6.650 eV

**C[S@](=O)C[C@H](O)[C@H](O)CN**

Positions:
C1 1.459 3.171 -0.877
S2 0.379 1.895 -0.956
O3 -0.782 2.310 -0.215
C4 1.180 0.679 -0.031
C5 0.685 -0.587 0.307
O6 0.871 -1.253 -1.164
C7 -0.929 -0.629 0.470
O8 -1.226 0.175 1.635
C9 -1.374 -1.983 0.717
N10 -1.229 -2.951 -0.336
H11 1.097 4.096 -1.297
H12 1.618 3.352 0.194
H13 2.387 2.972 -1.292
H14 2.301 0.725 -0.441
H15 1.231 1.304 1.136
H16 1.198 -1.244 0.826
H17 0.384 -2.036 -1.164
H18 -1.478 -0.184 -0.453
H19 -1.244 1.096 1.293
H20 -2.422 -1.991 1.113
H21 -0.836 -2.530 1.490
H22 -1.906 -2.725 -0.971
H23 -1.362 -3.869 -0.068

Relaxed positions:
C1 1.489 3.257 -0.813
S2 0.315 1.911 -0.956
O3 -0.872 2.326 -0.141
C4 1.240 0.750 0.071
C5 0.615 -0.636 0.109
O6 0.860 -1.236 -1.146
C7 -0.883 -0.629 0.445
O8 -1.153 0.176 1.571
C9 -1.386 -2.025 0.773
N10 -1.221 -2.922 -0.380
H11 1.041 4.116 -1.304
H12 1.653 3.470 0.242
H13 2.417 2.982 -1.311
H14 2.241 0.666 -0.351
H15 1.282 1.196 1.065
H16 1.129 -1.186 0.910
H17 0.326 -2.048 -1.152
H18 -1.421 -0.256 -0.436
H19 -1.196 1.087 1.237
H20 -2.419 -1.941 1.115
H21 -0.796 -2.417 1.601
H22 -1.956 -2.756 -1.056
H23 -1.306 -3.887 -0.092

Forces:
C1 1.145 2.052 2.439
S2 -1.473 -2.546 -4.034
O3 -2.545 0.953 1.894
C4 5.692 5.244 4.397
C5 -6.139 -1.255 -7.844
O6 1.345 2.811 1.632
C7 1.896 2.694 -0.102
O8 -0.263 0.063 -0.977
C9 -1.677 -3.374 2.557
N10 1.861 2.009 -0.823
H11 -0.648 -0.124 -0.335
H12 0.078 0.216 -0.030
H13 1.725 -0.631 -0.994
H14 -2.269 -0.586 0.984
H15 0.168 -1.478 -2.927
H16 2.405 -2.363 3.415
H17 -1.436 -2.186 0.240
H18 1.311 -0.689 1.295
H19 0.022 -0.619 0.244
H20 0.570 0.504 -0.345
H21 0.405 1.022 0.825
H22 -1.882 0.184 -2.485
H23 -0.292 -1.902 0.976

Work:
C1 0.183
S2 0.027
O3 0.192
C4 0.581
C5 1.022
O6 0.031
C7 0.045
O8 0.022
C9 0.153
N10 0.055
H11 0.018
H12 0.013
H13 0.032
H14 0.130
H15 0.188
H16 -0.008
H17 0.056
H18 0.073
H19 -0.004
H20 0.013
H21 0.112
H22 0.150
H23 -0.003

Sum of the work: 3.082 eV. Energy above the relaxed shape: 3.369 eV